Vibrations of O=Cc1nc(-c2ccccc2)cs1, C10H7NOS, calculated (isolated molecules, harmonic)

Frequencies (harmonic, cm-1): 32, 73, 102, 134, 191, 258, 274, 297, 378, 408, 474, 524, 542, 626, 650, 666, 689, 703, 745, 764, 797, 858, 876, 923, 938, 991, 1001, 1008, 1018, 1048, 1083, 1103, 1174, 1201, 1225, 1262, 1300, 1334, 1366, 1371, 1479, 1484, 1522, 1559, 1631, 1655, 1747, 2995, 3180, 3188, 3197, 3208, 3214, 3254
Zero-point energy: 3.950 eV
Entropy at 298.15 K (vibrations below 60 cm^-1 counted as 60): 429.8 J/(mol K)
Rotational constants (GHz): 2.182, 0.360, 0.311